## Bond dissociation enthalpies, calculated (gas phase, 298.15 K, ±0.4 kcal/mol)

### C1CCOSCC1

{"bond": "C-H", "radicals_formed": "[CH]1CCOSCC1 + [H]", "bond_dissociation_enthalpy_kcal_per_mol": 96.5}
{"bond": "C-H", "radicals_formed": "[CH]1CCCSOC1 + [H]", "bond_dissociation_enthalpy_kcal_per_mol": 97.7}
{"bond": "C-H", "radicals_formed": "[CH]1CCCCSO1 + [H]", "bond_dissociation_enthalpy_kcal_per_mol": 94.5}
{"bond": "C-H", "radicals_formed": "[CH]1CCCCOS1 + [H]", "bond_dissociation_enthalpy_kcal_per_mol": 88.5}
{"bond": "C-H", "radicals_formed": "[CH]1CCCOSC1 + [H]", "bond_dissociation_enthalpy_kcal_per_mol": 96.1}

### C1CCSCNC1

{"bond": "C-H", "radicals_formed": "[CH]1CCSCNC1 + [H]", "bond_dissociation_enthalpy_kcal_per_mol": 96.5}
{"bond": "C-H", "radicals_formed": "[CH]1CCNCSC1 + [H]", "bond_dissociation_enthalpy_kcal_per_mol": 95.0}
{"bond": "C-H", "radicals_formed": "[CH]1CCCNCS1 + [H]", "bond_dissociation_enthalpy_kcal_per_mol": 90.4}
{"bond": "C-H", "radicals_formed": "[CH]1NCCCCS1 + [H]", "bond_dissociation_enthalpy_kcal_per_mol": 86.1}
{"bond": "N-H", "radicals_formed": "C1CCSC[N]C1 + [H]", "bond_dissociation_enthalpy_kcal_per_mol": 93.7}
{"bond": "C-H", "radicals_formed": "[CH]1CCCSCN1 + [H]", "bond_dissociation_enthalpy_kcal_per_mol": 89.0}